Heats of reaction (calculated, gas phase, 298.15 K, machine-learned potential, ±2 kJ/mol)

reaction: type; heat of reaction (kJ/mol)
CC(C#N)Cc1ccc(F)cc1 + ClCl (chlorine) → CC(C#N)C(Cl)c1ccc(F)cc1 + Cl (hydrogen chloride): chlorination of a saturated carbon; -116
CC(C#N)N(C)C + ClCl (chlorine) → CN(C)C(C)(Cl)C#N + Cl (hydrogen chloride): chlorination of a saturated carbon; -124
CC(C#N)P(C)C + ClCl (chlorine) → CP(C)C(C)(Cl)C#N + Cl (hydrogen chloride): chlorination of a saturated carbon; -107
CC(C#N)S(C)(=O)=O + ClCl (chlorine) → CC(Cl)(C#N)S(C)(=O)=O + Cl (hydrogen chloride): chlorination of a saturated carbon; -97